**Calculated isomers (isolated molecules, 298.15 K, ±0.009 eV)**

C7H11NO3

isomer: relative enthalpy (eV)
CC(=O)NCC(=O)/C=C(/C)O: 0.000
CC(=O)NCC(=O)/C=C(\C)O: 0.398

C4H6N2

C#C[C@@H]1N[C@H]1N: 0.000
C#C[C@@H]1N[C@@H]1N: 0.020

C10H20

CC(C)[C@@H]1CCCC[C@H]1C: 0.000
CC(C)[C@@H]1CCCC[C@@H]1C: 0.056